Computed deprotonation enthalpies (gas phase, 298.15 K, from a machine-learned potential, ±0.5 kcal/mol):

C=CCC=CCNC(C)=O

ion formed,atom,deprotonation enthalpy (kcal/mol)
C=CCC=CC[N-]C(C)=O,N,357.4
C=CCC=CCNC([CH2-])=O,C,374.4

C=CCC=CNC(C)=O

ion formed,atom,deprotonation enthalpy (kcal/mol)
C=CCC=C[N-]C(C)=O,N,350.2
C=CCC=CNC([CH2-])=O,C,368.2